# Enthalpies of homolysis of COn1cccc1, computed (isolated molecules, 298.15 K, machine-learned potential, ±0.019 eV)

| bond | radicals formed | enthalpy of homolysis (eV) |
| --- | --- | --- |
| N-O | C[O] + C1=C[N]C=C1 | 1.951 |
| C-O | [CH3] + [O]n1cccc1 | 2.438 |
| C-H | [CH2]On1cccc1 + [H] | 4.297 |
| C-H | COn1c[c]cc1 + [H] | 5.164 |
| C-H | COn1[c]ccc1 + [H] | 5.254 |